# Calculated heats of reaction (gas phase, 298.15 K, ±0.6 kcal/mol)

reaction	type	ΔH (kcal/mol)
O=[N+]([O-])OCCCF + ClCl (chlorine) = O=[N+]([O-])OCCC(F)Cl + Cl (hydrogen chloride)	chlorination of a saturated carbon	-30.5
O=[N+]([O-])OCCCF + C (methane) = CCCO[N+](=O)[O-] + CF (fluoromethane)	exchange of groups with methane	5.6
O=[N+]([O-])OCCCF + O (water) = OCCCF + O[N+](=O)[O-] (nitric acid)	hydrolysis of the nitrate	5.7
O=[N+]([O-])OCCCF + ClCl (chlorine) = O=[N+]([O-])OC(Cl)CCF + Cl (hydrogen chloride)	chlorination of a saturated carbon	-29.2
O=[N+]([O-])OCCCF + C (methane) = CCF + CCO[N+](=O)[O-] (ethyl nitrate)	exchange of groups with methane	1.7
O=[N+]([O-])OCC[SiH3] + ClCl (chlorine) = O=[N+]([O-])OC(Cl)C[SiH3] + Cl (hydrogen chloride)	chlorination of a saturated carbon	-29.5
O=[N+]([O-])OCC[SiH3] + C (methane) = CCO[N+](=O)[O-] (ethyl nitrate) + C[SiH3]	exchange of groups with methane	-0.3
O=[N+]([O-])OCC[SiH3] + O (water) = OCC[SiH3] + O[N+](=O)[O-] (nitric acid)	hydrolysis of the nitrate	6.5
O=[N+]([O-])OCC[SiH3] + ClCl (chlorine) = O=[N+]([O-])OCC([SiH3])Cl + Cl (hydrogen chloride)	chlorination of a saturated carbon	-25.6
O=[N+]([O-])OCC[SiH3] + C (methane) = CC[SiH3] + CO[N+](=O)[O-] (methyl nitrate)	exchange of groups with methane	5.8